Geometry, calculated (gas phase, Å, at the energy minimum)

25
C8H14ClFO
H -0.120 2.796 0.324
H 1.565 -0.745 -0.289
H -0.176 -2.444 -0.396
H 0.304 -0.442 -1.789
H 1.318 1.478 1.720
H 0.509 -1.929 1.882
C -0.771 -1.754 0.202
C -0.524 1.449 -1.243
C 1.336 -0.373 0.713
H -2.207 -1.481 -1.324
F 0.449 2.025 -2.067
H -2.219 -0.206 -0.137
C -1.557 -0.840 -0.731
O 2.424 -0.719 1.571
Cl -1.964 -2.799 1.058
C -0.684 0.002 -1.673
H 3.188 -0.203 1.305
H -0.474 -0.482 1.915
H -0.965 1.359 0.830
C -0.148 1.713 0.199
C 0.122 -1.122 1.262
H -1.453 1.984 -1.453
C 1.180 1.147 0.688
H -1.126 0.011 -2.668
H 1.993 1.579 0.101

Structure: O[C@@H]1CC[C@@H](F)CC[C@H](Cl)C1

25
C7H13F2NOS
C 1.748 -0.320 1.802
C 2.197 0.744 0.812
H 0.109 1.232 -1.889
H 2.305 1.242 -1.237
H 3.289 0.719 0.803
H 1.991 -0.458 -0.971
H -0.083 1.637 -0.216
H 2.130 -0.060 2.789
H 0.942 2.003 1.571
H 2.143 -1.299 1.530
F -3.248 -1.775 -0.656
H -4.098 0.010 -0.914
C -3.155 -0.482 -1.137
C -0.735 -0.331 -0.734
C -0.412 -1.283 0.420
H -1.257 -1.946 0.589
F -3.032 -0.637 -2.479
O 1.864 2.034 1.292
C 0.241 0.837 -0.883
H 0.449 -1.905 0.172
H -2.269 0.654 0.262
S -0.044 -0.475 1.996
H -0.720 -0.927 -1.649
N -2.077 0.241 -0.639
C 1.722 0.547 -0.633

Structure: O[C@@H]1CC[C@H](NC(F)F)CSC1

21
C6H12O2S
H -0.565 -0.253 1.733
H 1.867 0.301 -0.027
H -2.084 -0.088 -0.366
H 0.021 2.092 -0.130
H -0.227 -1.871 -0.164
C -0.304 -0.253 -1.576
H 1.989 -2.337 -0.785
O 1.421 -1.881 -1.412
H -0.785 -0.852 -2.348
H 0.619 1.018 2.016
S -1.839 2.405 1.227
C 0.122 0.438 1.236
C 0.467 -1.170 -0.649
C -0.665 1.364 0.313
H -2.591 1.398 1.690
O 1.820 -1.319 1.264
H -1.857 1.252 -1.476
H 0.410 0.405 -2.078
C 1.140 -0.370 0.447
C -1.331 0.572 -0.807
H 2.373 -0.849 1.891

Structure: O[C@@H]1CC[C@@H](S)C[C@H]1O

21
C6H12O2S
C -0.397 -1.041 -1.007
H 1.076 0.376 -1.646
C 1.047 -0.562 -1.089
H 2.638 0.051 0.241
H -0.423 -2.017 -0.513
H -0.696 -0.785 1.739
H 1.163 0.680 2.145
O -1.367 1.169 1.896
O 0.863 1.899 0.507
H -2.272 -0.416 -0.138
C 0.782 0.623 1.121
C 1.624 -0.341 0.307
C -0.665 0.158 1.180
H -2.309 1.008 1.813
H -1.263 0.905 -0.732
S -1.110 -1.384 -2.641
H 1.646 -1.287 -1.639
H -0.977 -0.139 -3.115
H 0.206 2.450 0.942
C -1.244 -0.054 -0.211
H 1.677 -1.293 0.841

Structure: O[C@@H]1CC[C@H](S)C[C@@H]1O